Electron affinities of radicals, calculated (isolated molecules, 298.15 K, ±0.02 eV)

| radical | anion | electron affinity (eV) |
| --- | --- | --- |
| C[C](C=O)CCCO | C[C-](C=O)CCCO | 2.089 |
| CC(C=O)CCC[O] | CC(C=O)CCC[O-] | 2.200 |